Electron affinities of radicals (computed, isolated molecules, 298.15 K, from a machine-learned potential, ±0.5 kcal/mol):

radical	anion	electron affinity (kcal/mol)
N[CH]S(=O)(=O)NCN	N[CH-]S(=O)(=O)NCN	34.4
C[C](C)C(=O)OO	C[C-](C)C(=O)OO	42.7
COCC(C)[CH]C(=O)O	COCC(C)[CH-]C(=O)O	43.0
[CH2]C(=O)ONCF	[CH2-]C(=O)ONCF	49.5
[NH]CS(=O)(=O)NCN	[NH-]CS(=O)(=O)NCN	52.3
[NH]CNS(=O)(=O)CN	[NH-]CNS(=O)(=O)CN	52.4
C#C[CH]C(=O)OCF	C#C[CH-]C(=O)OCF	55.0
CC(C)C(=O)O[O]	CC(C)C(=O)O[O-]	56.3
NC[N]S(=O)(=O)CN	NC[N-]S(=O)(=O)CN	73.1
[C]#CCC(=O)OCF	[C-]#CCC(=O)OCF	78.1
COCC(C)CC([O])=O	COCC(C)CC(=O)[O-]	79.1